## Bonds broken and formed, computed (gas phase, 298.15 K, bond dissociation enthalpies in kJ/mol, machine-learned potential, ±1.9 kJ/mol)

CC1COC(C(N)=O)C1 + hydrogen, [H][H] -> methane, C + NC(=O)C1CCCO1
Broken: C-C in CC1COC(C(N)=O)C1 371.4, H-H in hydrogen, [H][H] 435.4
Formed: C-H in methane, C 438.0, C-H in NC(=O)C1CCCO1 413.4
ΔH = 806.8 - 851.4 = -44.6 kJ/mol

CN(C)C#[N+][O-] + hydrogen fluoride, F -> [O-][N+]#CF + dimethylamine, CNC
Broken: C-N in CN(C)C#[N+][O-] 333.6, F-H in hydrogen fluoride, F 570.3
Formed: C-F in [O-][N+]#CF 381.4, N-H in dimethylamine, CNC 392.6
ΔH = 903.9 - 774.0 = 129.9 kJ/mol